Calculated vibrations of C#CCCC(=O)/C=C(\O)OC(F)(F)F, C8H7F3O3 (isolated molecules, harmonic)

Vibrational wavenumbers, cm⁻¹: 20, 36, 54, 67, 88, 132, 142, 192, 208, 241, 330, 333, 378, 395, 437, 503, 550, 574, 622, 623, 646, 653, 718, 732, 763, 782, 793, 881, 958, 988, 1018, 1035, 1046, 1075, 1137, 1190, 1220, 1267, 1270, 1291, 1317, 1318, 1364, 1417, 1463, 1485, 1509, 1654, 1709, 2178, 2670, 3048, 3070, 3085, 3114, 3254, 3464
Zero-point energy: 373.9 kJ/mol
Entropy at 298.15 K (vibrations below 60 cm^-1 counted as 60): 494.2 J/(mol K)
Rotational constants (GHz): 2.737, 0.220, 0.211